Reaction thermochemistry (computed, gas phase, 298.15 K, ±0.9 kcal/mol)

reaction,type,ΔH (kcal/mol),Gibbs energy of reaction (kcal/mol)
CCCNS(=O)(=O)c1cccc(N)c1 + ClCl (chlorine) -> CCCNS(=O)(=O)c1cc(N)ccc1Cl + Cl (hydrogen chloride),chlorination of the aromatic ring,-26.8,-25.6
CCCNS(=O)(=O)c1cccc(N)c1 + O[N+](=O)[O-] (nitric acid) -> CCCNS(=O)(=O)c1cccc(N)c1[N+](=O)[O-] + O (water),nitration of the aromatic ring with nitric acid,-25.7,-23.5